Tautomers (computed, gas phase, 298.15 K, from a machine-learned potential, ±0.02 eV)

tautomer A: tautomer B | ΔH (A to B) (eV) | ΔG (A to B) (eV) | B at equilibrium (%)
C=CC1C=C(O)N(C(=C)O)CC1: C=CC1CCN(C(C)=O)C(=O)C1 | -1.800 | -1.824 | >99
C=CC1CCN(C(=C)O)C(=O)C1: C=CC1CCN(C(C)=O)C(=O)C1 | -0.722 | -0.749 | >99
C=CC1C=C(O)N(C(C)=O)CC1: C=CC1CCN(C(C)=O)C(=O)C1 | -0.634 | -0.669 | >99